# Deprotonation enthalpies, computed (isolated molecules, 298.15 K, ±0.6 kcal/mol)

## NC(=O)CCOC=O

ion formed        atom  deprotonation enthalpy (kcal/mol)
[NH-]C(=O)CCOC=O  N     355.0

## OCCN=CC=COc1ccccc1

ion formed             atom  deprotonation enthalpy (kcal/mol)
[O-]CCN=CC=COc1ccccc1  O     370.8

## C=CNNc1nn[nH]n1

ion formed          atom  deprotonation enthalpy (kcal/mol)
C=CNNc1nn[n-]n1     N     328.4
C=CN[N-]c1nn[nH]n1  N     350.6
C=C[N-]Nc1nn[nH]n1  N     355.7

## Brc1c[nH]c(-c2ccccc2)n1

ion formed               atom  deprotonation enthalpy (kcal/mol)
Brc1c[n-]c(-c2ccccc2)n1  N     332.3

## CS(=O)COC(=O)C=Cc1ccccc1

ion formed                     atom  deprotonation enthalpy (kcal/mol)
CS(=O)[CH-]OC(=O)C=Cc1ccccc1   C     365.1
[CH2-]S(=O)COC(=O)C=Cc1ccccc1  C     366.3

## C=CC(Cc1ccccc1)SC=CS(C)(=O)=O

ion formed                          atom  deprotonation enthalpy (kcal/mol)
C=CC(Cc1ccccc1)SC=CS([CH2-])(=O)=O  C     360.6

## O=C(OC(F)(F)F)c1nnc(Cl)c2c(S)nsc12

ion formed                             atom  deprotonation enthalpy (kcal/mol)
O=C(OC(F)(F)F)c1nnc(Cl)c2c([S-])nsc12  S     317.4

## CC(C)c1cc[nH]c1

ion formed       atom  deprotonation enthalpy (kcal/mol)
CC(C)c1cc[n-]c1  N     358.3